Enthalpies of homolysis, computed (isolated molecules, 298.15 K, some bonds left out, ±0.5 kcal/mol)

CS(=O)(=O)C(=O)CCC(=O)C1CCC1:

bond	radicals formed	enthalpy of homolysis (kcal/mol)
C-S	methyl radical ([CH3]) + O=C(CCC(=O)[S](=O)=O)C1CCC1	67.7
C-S	C[S](=O)=O + O=[C]CCC(=O)C1CCC1	59.7
C-C	[CH2]C(=O)S(C)(=O)=O + [CH2]C(=O)C1CCC1	80.4
C-C	[CH2]CC(=O)S(C)(=O)=O + O=[C]C1CCC1	85.3
C-C	CS(=O)(=O)C(=O)CC[C]=O + [CH]1CCC1	87.0
C-H	[CH2]S(=O)(=O)C(=O)CCC(=O)C1CCC1 + hydrogen atom ([H])	105.3
C-H	CS(=O)(=O)C(=O)[CH]CC(=O)C1CCC1 + hydrogen atom ([H])	93.2
C-H	CS(=O)(=O)C(=O)C[CH]C(=O)C1CCC1 + hydrogen atom ([H])	94.1
C-H	CS(=O)(=O)C(=O)CCC(=O)[C]1CCC1 + hydrogen atom ([H])	90.9
C-H	CS(=O)(=O)C(=O)CCC(=O)C1[CH]CC1 + hydrogen atom ([H])	100.8
C-H	CS(=O)(=O)C(=O)CCC(=O)C1C[CH]C1 + hydrogen atom ([H])	100.2

CSc1cnc(C=O)cn1:

bond	radicals formed	enthalpy of homolysis (kcal/mol)
C-S	methyl radical ([CH3]) + O=Cc1cnc([S])cn1	75.4
C-S	C[S] + O=Cc1cn[c]cn1	85.8
C-C	CSc1cn[c]cn1 + formyl radical ([CH]=O)	95.1
C-H	[CH2]Sc1cnc(C=O)cn1 + hydrogen atom ([H])	95.1
C-H	CSc1[c]nc(C=O)cn1 + hydrogen atom ([H])	107.6
C-H	CSc1cnc([C]=O)cn1 + hydrogen atom ([H])	92.9
C-H	CSc1cnc(C=O)[c]n1 + hydrogen atom ([H])	109.4

CS(=O)(=O)N1CCN(CN)CC1:

bond	radicals formed	enthalpy of homolysis (kcal/mol)
C-S	methyl radical ([CH3]) + NCN1CCN([S](=O)=O)CC1	73.7
N-S	C[S](=O)=O + NCN1CC[N]CC1	72.8
C-N	CS(=O)(=O)N1CC[N]CC1 + [CH2]N	77.9
C-N	[CH2]N1CCN(S(C)(=O)=O)CC1 + amino radical ([NH2])	81.7
C-H	[CH2]S(=O)(=O)N1CCN(CN)CC1 + hydrogen atom ([H])	103.5
C-H	CS(=O)(=O)N1[CH]CN(CN)CC1 + hydrogen atom ([H])	95.7
C-H	CS(=O)(=O)N1C[CH]N(CN)CC1 + hydrogen atom ([H])	93.7
C-H	CS(=O)(=O)N1CCN([CH]N)CC1 + hydrogen atom ([H])	92.2
N-H	CS(=O)(=O)N1CCN(C[NH])CC1 + hydrogen atom ([H])	100.9

O=C(OCC(F)(F)F)C(O)Br:

bond	radicals formed	enthalpy of homolysis (kcal/mol)
C-O	O=[C]C(O)Br + [O]CC(F)(F)F	100.8
C-C	[CH2]OC(=O)C(O)Br + F[C](F)F	95.8
C-F	O=C(OC[C](F)F)C(O)Br + fluorine atom ([F])	126.4
C-C	O=[C]OCC(F)(F)F + O[CH]Br	89.3
C-O	O=C([CH]Br)OCC(F)(F)F + hydroxyl radical ([OH])	90.8
C-Br	O=C([CH]O)OCC(F)(F)F + bromine atom ([Br])	54.4
C-H	O=C(O[CH]C(F)(F)F)C(O)Br + hydrogen atom ([H])	100.9
C-H	O=C(OCC(F)(F)F)[C](O)Br + hydrogen atom ([H])	89.9
O-H	[O]C(Br)C(=O)OCC(F)(F)F + hydrogen atom ([H])	111.3

SCSCC1CC1:

bond	radicals formed	enthalpy of homolysis (kcal/mol)
C-S	sulfanyl radical ([SH]) + [CH2]SCC1CC1	68.1
C-S	[CH2]S + [S]CC1CC1	68.3
C-S	[S]CS + [CH2]C1CC1	72.6
C-C	[CH2]SCS + [CH]1CC1	92.9
S-H	[S]CSCC1CC1 + hydrogen atom ([H])	86.6
C-H	S[CH]SCC1CC1 + hydrogen atom ([H])	91.3
C-H	SCS[CH]C1CC1 + hydrogen atom ([H])	94.1
C-H	SCSC[C]1CC1 + hydrogen atom ([H])	107.2
C-H	SCSCC1[CH]C1 + hydrogen atom ([H])	109.0

O=C(O)C=CCC(F)(F)F:

bond	radicals formed	enthalpy of homolysis (kcal/mol)
C-O	O=[C]C=CCC(F)(F)F + hydroxyl radical ([OH])	109.1
C-C	O=[C]O + [CH]=CCC(F)(F)F	104.6
C-C	[CH]=CC(=O)O + [CH2]C(F)(F)F	104.5
C-C	[CH2]C=CC(=O)O + F[C](F)F	83.1
C-F	O=C(O)C=CC[C](F)F + fluorine atom ([F])	127.6
O-H	[O]C(=O)C=CCC(F)(F)F + hydrogen atom ([H])	110.3
C-H	O=C(O)[C]=CCC(F)(F)F + hydrogen atom ([H])	112.9
C-H	O=C(O)C=[C]CC(F)(F)F + hydrogen atom ([H])	110.1
C-H	O=C(O)C=C[CH]C(F)(F)F + hydrogen atom ([H])	87.9

CC(=O)C1(N)CSC1C=O:

bond	radicals formed	enthalpy of homolysis (kcal/mol)
C-C	methyl radical ([CH3]) + NC1([C]=O)CSC1C=O	85.8
C-C	acetyl radical (C[C]=O) + N[C]1CSC1C=O	75.9
C-N	CC(=O)[C]1CSC1C=O + amino radical ([NH2])	81.0
C-C	CC(=O)C1(N)[CH]SC1 + formyl radical ([CH]=O)	75.4
C-H	[CH2]C(=O)C1(N)CSC1C=O + hydrogen atom ([H])	96.6
N-H	CC(=O)C1([NH])CSC1C=O + hydrogen atom ([H])	102.5
C-H	CC(=O)C1(N)[CH]SC1C=O + hydrogen atom ([H])	93.8
C-H	CC(=O)C1(N)CS[C]1C=O + hydrogen atom ([H])	80.3
C-H	CC(=O)C1(N)CSC1[C]=O + hydrogen atom ([H])	90.0

CCC=C[Si](C)(C)C:

bond	radicals formed	enthalpy of homolysis (kcal/mol)
C-C	methyl radical ([CH3]) + [CH2]C=C[Si](C)(C)C	74.6
C-C	ethyl radical ([CH2]C) + [CH]=C[Si](C)(C)C	97.0
C-Si	[CH]=CCC + C[Si](C)C	102.4
C-Si	CCC=C[Si](C)C + methyl radical ([CH3])	91.2
C-H	[CH2]CC=C[Si](C)(C)C + hydrogen atom ([H])	101.9
C-H	C[CH]C=C[Si](C)(C)C + hydrogen atom ([H])	83.8
C-H	CC[C]=C[Si](C)(C)C + hydrogen atom ([H])	105.4
C-H	CCC=[C][Si](C)(C)C + hydrogen atom ([H])	102.2
C-H	[CH2][Si](C)(C)C=CCC + hydrogen atom ([H])	101.4